# Computed vibrations (isolated molecules, harmonic)

## CC(=O)CC(=O)OC[C@H]1CO1, C7H10O4

Frequencies (harmonic, cm-1): 50, 61, 74, 89, 124, 137, 157, 283, 290, 345, 387, 429, 501, 535, 602, 677, 736, 775, 836, 853, 878, 916, 949, 980, 1036, 1056, 1070, 1110, 1133, 1152, 1172, 1184, 1215, 1275, 1286, 1301, 1323, 1402, 1412, 1444, 1466, 1475, 1485, 1494, 1536, 1775, 1808, 3045, 3084, 3093, 3119, 3125, 3137, 3142, 3168, 3170, 3227
Zero-point energy: 105.2 kcal/mol
Entropy at 298.15 K (vibrations below 60 cm^-1 counted as 60): 444.6 J/(mol K)
Rotational constants (GHz): 1.548, 1.008, 0.806

## CC(=O)CC(=O)OCCN, C6H11NO3

Frequencies (harmonic, cm-1): 12, 40, 59, 84, 120, 124, 177, 231, 258, 315, 351, 393, 490, 499, 550, 598, 732, 812, 848, 870, 891, 927, 965, 1022, 1043, 1058, 1115, 1144, 1188, 1209, 1216, 1272, 1278, 1350, 1360, 1397, 1409, 1451, 1453, 1478, 1488, 1506, 1509, 1660, 1779, 1794, 3001, 3048, 3060, 3073, 3089, 3124, 3130, 3134, 3169, 3515, 3600
Zero-point energy: 109.3 kcal/mol
Entropy at 298.15 K (vibrations below 60 cm^-1 counted as 60): 451.6 J/(mol K)
Rotational constants (GHz): 3.566, 0.531, 0.517

## CC(=O)CC(=O)OCNC(C)=O, C7H11NO4

Frequencies (harmonic, cm-1): 15, 23, 40, 45, 62, 87, 106, 128, 185, 226, 296, 339, 374, 436, 465, 509, 530, 578, 620, 640, 672, 779, 833, 865, 871, 908, 980, 1008, 1021, 1056, 1060, 1120, 1172, 1182, 1200, 1268, 1313, 1341, 1354, 1401, 1405, 1440, 1458, 1475, 1480, 1486, 1487, 1496, 1546, 1768, 1779, 1799, 3046, 3059, 3072, 3116, 3116, 3129, 3140, 3159, 3167, 3199, 3654
Zero-point energy: 115.2 kcal/mol
Entropy at 298.15 K (vibrations below 60 cm^-1 counted as 60): 497.5 J/(mol K)
Rotational constants (GHz): 2.528, 0.377, 0.369

## CC(=O)CC(=O)OCOC(F)(F)F, C6H7F3O4

Frequencies (harmonic, cm-1): 16, 20, 39, 54, 76, 119, 125, 143, 222, 277, 342, 370, 427, 455, 499, 528, 559, 590, 615, 656, 679, 729, 827, 862, 882, 904, 1036, 1051, 1063, 1100, 1161, 1183, 1187, 1212, 1264, 1277, 1320, 1352, 1368, 1399, 1451, 1461, 1474, 1490, 1518, 1784, 1819, 3045, 3061, 3122, 3125, 3134, 3170, 3201
Zero-point energy: 87.0 kcal/mol
Entropy at 298.15 K (vibrations below 60 cm^-1 counted as 60): 488.0 J/(mol K)
Rotational constants (GHz): 2.059, 0.319, 0.311

## CC(=O)CC(=O)OCS, C5H8O3S

Frequencies (harmonic, cm-1): 36, 43, 67, 116, 160, 179, 280, 333, 352, 371, 444, 482, 518, 660, 723, 751, 807, 815, 856, 911, 1005, 1032, 1059, 1086, 1170, 1224, 1281, 1303, 1315, 1374, 1403, 1458, 1470, 1473, 1488, 1776, 1800, 2713, 3037, 3082, 3109, 3111, 3154, 3168, 3185
Zero-point energy: 80.3 kcal/mol
Entropy at 298.15 K (vibrations below 60 cm^-1 counted as 60): 423.7 J/(mol K)
Rotational constants (GHz): 2.321, 0.806, 0.734